Calculated effects of one substituent (gas phase, 298.15 K, machine-learned potential, ±2 kJ/mol):

Bond dissociation enthalpy:

substituent: molecule; product; bond dissociation enthalpy (kJ/mol)
- methoxycarbonyl: C=CCOCC(=O)OC; C=C[CH]OCC(=O)OC + [H]; 343
- aminomethyl: C=CCOCCN; C=C[CH]OCCN + [H]; 337
- mercapto: C=CCOCS; C=C[CH]OCS + [H]; 341
- trifluoromethyl: C=CCOCC(F)(F)F; C=C[CH]OCC(F)(F)F + [H]; 343
- ethynyl: C#CCOCC=C; C#CCO[CH]C=C + [H]; 342
- carbamoyl: C=CCOCC(N)=O; C=C[CH]OCC(N)=O + [H]; 340
- dimethylamino: C=CCOCN(C)C; C=C[CH]OCN(C)C + [H]; 335
- carboxy: C=CCOCC(=O)O; C=C[CH]OCC(=O)O + [H]; 342
- fluoro: C=CCOCF; C=C[CH]OCF + [H]; 344
- formyl: C=CCOCC=O; C=C[CH]OCC=O + [H]; 341
- H: C=CCOC; C=C[CH]OC + [H]; 337
- isopropyl: C=CCOCC(C)C; C=C[CH]OCC(C)C + [H]; 337
- methylthio: C=CCOCSC; C=C[CH]OCSC + [H]; 340
- methyl: C=CCOCC; C=C[CH]OCC + [H]; 337
- nitro: C=CCOC[N+](=O)[O-]; C=C[CH]OC[N+](=O)[O-] + [H]; 350
- amino: C=CCOCN; C=C[CH]OCN + [H]; 336
- cyano: C=CCOCC#N; C=C[CH]OCC#N + [H]; 348
- 4-pyridyl: C=CCOCc1ccncc1; C=C[CH]OCc1ccncc1 + [H]; 338
- tert-butyl: C=CCOCC(C)(C)C; C=C[CH]OCC(C)(C)C + [H]; 337
- hydroxy: C=CCOCO; C=C[CH]OCO + [H]; 340

substituent: molecule; product; bond dissociation enthalpy (kJ/mol)
- dimethylamino: C#CC1CCN(N(C)C)CC1; C#CC1[CH]CN(N(C)C)CC1 + [H]; 425
- fluoro: C#CC1CCN(F)CC1; C#CC1[CH]CN(F)CC1 + [H]; 420
- formyl: C#CC1CCN(C=O)CC1; C#CC1[CH]CN(C=O)CC1 + [H]; 426
- methyl: C#CC1CCN(C)CC1; C#CC1[CH]CN(C)CC1 + [H]; 425
- nitro: C#CC1CCN([N+](=O)[O-])CC1; C#CC1[CH]CN([N+](=O)[O-])CC1 + [H]; 424
- hydroxy: C#CC1CCN(O)CC1; C#CC1[CH]CN(O)CC1 + [H]; 424
- acetyl: C#CC1CCN(C(C)=O)CC1; C#CC1[CH]CN(C(C)=O)CC1 + [H]; 426
- acetamido: C#CC1CCN(NC(C)=O)CC1; C#CC1[CH]CN(NC(C)=O)CC1 + [H]; 425
- trifluoromethyl: C#CC1CCN(C(F)(F)F)CC1; C#CC1[CH]CN(C(F)(F)F)CC1 + [H]; 427
- tert-butyl: C#CC1CCN(C(C)(C)C)CC1; C#CC1[CH]CN(C(C)(C)C)CC1 + [H]; 425
- benzyl: C#CC1CCN(Cc2ccccc2)CC1; C#CC1[CH]CN(Cc2ccccc2)CC1 + [H]; 424
- isopropyl: C#CC1CCN(C(C)C)CC1; C#CC1[CH]CN(C(C)C)CC1 + [H]; 426
- acetoxy: C#CC1CCN(OC(C)=O)CC1; C#CC1[CH]CN(OC(C)=O)CC1 + [H]; 422
- aminomethyl: C#CC1CCN(CN)CC1; C#CC1[CH]CN(CN)CC1 + [H]; 425
- chloro: C#CC1CCN(Cl)CC1; C#CC1[CH]CN(Cl)CC1 + [H]; 424
- methylsulfonyl: C#CC1CCN(S(C)(=O)=O)CC1; C#CC1[CH]CN(S(C)(=O)=O)CC1 + [H]; 427
- vinyl: C#CC1CCN(C=C)CC1; C#CC1[CH]CN(C=C)CC1 + [H]; 423
- ethyl: C#CC1CCN(CC)CC1; C#CC1[CH]CN(CC)CC1 + [H]; 424
- cyclopropyl: C#CC1CCN(C2CC2)CC1; C#CC1[CH]CN(C2CC2)CC1 + [H]; 424
- ethynyl: C#CC1CCN(C#C)CC1; C#CC1[CH]CN(C#C)CC1 + [H]; 426

Loss of hydrogen from the alcohol:

substituent: molecule; product; reaction enthalpy (kJ/mol)
- H: CC(=O)OCCCO; CC(=O)OCCC=O + [H][H]; 86
- 2-furyl: CC(=O)OCC(CO)c1ccco1; CC(=O)OCC(C=O)c1ccco1 + [H][H]; 83
- methyl: CC(=O)OCC(C)CO; CC(=O)OCC(C)C=O + [H][H]; 86
- bromo: CC(=O)OCC(Br)CO; CC(=O)OCC(Br)C=O + [H][H]; 94
- isopropyl: CC(=O)OCC(CO)C(C)C; CC(=O)OCC(C=O)C(C)C + [H][H]; 82
- cyano: CC(=O)OCC(C#N)CO; CC(=O)OCC(C#N)C=O + [H][H]; 98